Vibrations (computed, gas phase, harmonic)

C=C[C@@H](Br)C[C@@H](C=C)[C@H]1CO1, C9H13BrO

Harmonic vibrations (cm^-1): 35, 59, 69, 80, 97, 112, 187, 216, 247, 268, 292, 316, 419, 449, 476, 501, 617, 686, 760, 834, 861, 875, 908, 942, 947, 959, 985, 1013, 1019, 1050, 1083, 1109, 1124, 1137, 1161, 1173, 1193, 1216, 1249, 1273, 1290, 1306, 1320, 1329, 1357, 1371, 1449, 1464, 1467, 1491, 1534, 1688, 1694, 3038, 3053, 3087, 3108, 3114, 3121, 3129, 3147, 3148, 3159, 3204, 3240, 3243
Zero-point energy: 523.6 kJ/mol
Entropy at 298.15 K (vibrations below 60 cm^-1 counted as 60): 478.1 J/(mol K)
Rotational constants (GHz): 1.206, 0.382, 0.341

C=C[C@@H](Br)C[C@H](C=C)[C@@H]1CO1, C9H13BrO

Harmonic vibrations (cm^-1): 27, 54, 63, 77, 98, 109, 185, 223, 246, 279, 313, 335, 414, 454, 466, 504, 592, 678, 722, 840, 862, 885, 943, 946, 947, 954, 983, 1013, 1017, 1051, 1085, 1114, 1125, 1146, 1161, 1171, 1193, 1218, 1252, 1269, 1288, 1301, 1320, 1326, 1345, 1389, 1450, 1463, 1468, 1480, 1534, 1688, 1695, 3014, 3063, 3074, 3108, 3111, 3116, 3127, 3147, 3147, 3164, 3205, 3238, 3243
Zero-point energy: 523.5 kJ/mol
Entropy at 298.15 K (vibrations below 60 cm^-1 counted as 60): 477.3 J/(mol K)
Rotational constants (GHz): 1.070, 0.442, 0.415

COC[C@@H](O)CC(=O)CC=O, C7H12O4

Harmonic vibrations (cm^-1): 34, 45, 70, 93, 107, 124, 141, 162, 212, 236, 287, 374, 390, 444, 455, 512, 521, 592, 726, 795, 829, 888, 924, 949, 992, 1021, 1070, 1109, 1127, 1170, 1182, 1192, 1216, 1232, 1256, 1273, 1297, 1318, 1346, 1383, 1412, 1420, 1445, 1458, 1479, 1482, 1502, 1508, 1522, 1770, 1782, 2944, 2987, 3004, 3021, 3041, 3042, 3064, 3071, 3102, 3133, 3147, 3803
Zero-point energy: 497.8 kJ/mol
Entropy at 298.15 K (vibrations below 60 cm^-1 counted as 60): 472.7 J/(mol K)
Rotational constants (GHz): 2.304, 0.469, 0.448

C#C[C@@H]1CCC[C@H]2SCCC[C@@H]12, C11H16S

Harmonic vibrations (cm^-1): 73, 115, 140, 149, 207, 265, 272, 307, 341, 359, 410, 427, 476, 486, 525, 595, 608, 642, 646, 697, 708, 823, 832, 856, 867, 892, 907, 927, 988, 1012, 1033, 1051, 1068, 1074, 1102, 1113, 1129, 1141, 1196, 1207, 1231, 1247, 1276, 1292, 1305, 1312, 1326, 1344, 1357, 1372, 1376, 1388, 1390, 1397, 1406, 1470, 1486, 1489, 1493, 1496, 1503, 2166, 2994, 3018, 3020, 3024, 3031, 3034, 3035, 3040, 3045, 3079, 3081, 3085, 3089, 3092, 3105, 3462
Zero-point energy: 646.1 kJ/mol
Entropy at 298.15 K (vibrations below 60 cm^-1 counted as 60): 429.0 J/(mol K)
Rotational constants (GHz): 1.087, 0.822, 0.544

C#C[C@@H]1CCC[C@H]2SCCC[C@H]12, C11H16S

Harmonic vibrations (cm^-1): 44, 72, 123, 150, 206, 261, 283, 322, 333, 341, 365, 386, 426, 481, 556, 595, 640, 650, 657, 689, 752, 798, 831, 871, 879, 898, 909, 925, 969, 1009, 1020, 1057, 1064, 1078, 1099, 1117, 1134, 1169, 1188, 1199, 1226, 1254, 1271, 1278, 1303, 1318, 1326, 1343, 1356, 1368, 1379, 1386, 1394, 1399, 1405, 1487, 1490, 1493, 1494, 1503, 1505, 2163, 3011, 3026, 3027, 3031, 3037, 3039, 3041, 3044, 3045, 3076, 3078, 3088, 3090, 3094, 3107, 3460
Zero-point energy: 645.9 kJ/mol
Entropy at 298.15 K (vibrations below 60 cm^-1 counted as 60): 436.9 J/(mol K)
Rotational constants (GHz): 1.254, 0.701, 0.531